Heats of reaction (calculated, isolated molecules, 298.15 K, ±3 kJ/mol)

| reaction | type | reaction enthalpy (kJ/mol) | Gibbs energy of reaction (kJ/mol) |
| --- | --- | --- | --- |
| C#CC1(C)CCC(S(=O)(=O)Nc2cc(C=NO)sn2)O1 + [H][H] -> C=CC1(C)CCC(S(=O)(=O)Nc2cc(C=NO)sn2)O1 | hydrogenation of the C#C bond to C=C | -173.7 | -135.9 |
| C#CC1(C)CCCCN1 + ClCl -> C#CC1(C)CCC(Cl)CN1 + Cl | chlorination of a saturated carbon | -149.3 | -147.0 |
| C#CC1(C)CNC(Br)C1 + ClCl -> C#CC1(C)CC(Br)NC1Cl + Cl | chlorination of a saturated carbon | -129.4 | -127.1 |